## Vibrations, computed (gas phase, harmonic)

### CP(C)/C=C(\O)C[SiH3], C5H13OPSi

Frequencies (harmonic, cm-1): 26, 65, 66, 111, 146, 172, 199, 213, 235, 307, 323, 350, 495, 529, 584, 632, 661, 697, 730, 751, 784, 809, 834, 868, 891, 921, 936, 944, 965, 970, 971, 1140, 1140, 1209, 1309, 1316, 1332, 1394, 1445, 1466, 1468, 1477, 1481, 1675, 2249, 2254, 2276, 3028, 3029, 3046, 3114, 3115, 3115, 3133, 3134, 3147, 3661
Zero-point energy: 438.6 kJ/mol
Entropy at 298.15 K (vibrations below 60 cm^-1 counted as 60): 449.8 J/(mol K)
Rotational constants (GHz): 3.014, 0.597, 0.569

### CP(C)/C=C(\O)Cc1ccc(C#N)cc1, C12H14NOP

Frequencies (harmonic, cm-1): 27, 28, 35, 72, 92, 99, 152, 158, 197, 209, 232, 262, 301, 307, 315, 336, 407, 422, 499, 533, 540, 550, 582, 630, 657, 696, 719, 731, 759, 774, 806, 835, 836, 855, 874, 892, 925, 940, 950, 971, 977, 990, 1042, 1127, 1132, 1198, 1199, 1219, 1234, 1279, 1317, 1319, 1330, 1343, 1348, 1411, 1443, 1466, 1468, 1477, 1480, 1481, 1550, 1613, 1662, 1680, 2280, 3028, 3030, 3044, 3086, 3116, 3116, 3133, 3133, 3157, 3184, 3185, 3209, 3210, 3666
Zero-point energy: 607.5 kJ/mol
Entropy at 298.15 K (vibrations below 60 cm^-1 counted as 60): 532.0 J/(mol K)
Rotational constants (GHz): 0.872, 0.257, 0.226

### CP(C)C/C(O)=C\CCl, C6H12ClOP

Frequencies (harmonic, cm-1): 30, 54, 70, 120, 142, 188, 198, 229, 255, 289, 294, 358, 432, 455, 534, 557, 684, 691, 735, 749, 807, 825, 840, 854, 901, 940, 956, 969, 1105, 1146, 1197, 1220, 1267, 1286, 1296, 1321, 1337, 1412, 1455, 1462, 1468, 1476, 1478, 1504, 1738, 3027, 3029, 3032, 3102, 3110, 3117, 3120, 3130, 3132, 3166, 3194, 3751
Zero-point energy: 450.0 kJ/mol
Entropy at 298.15 K (vibrations below 60 cm^-1 counted as 60): 453.9 J/(mol K)
Rotational constants (GHz): 1.503, 0.701, 0.554

### CP(C)C/C(O)=C\Cc1ccccc1, C12H17OP

Frequencies (harmonic, cm-1): 30, 50, 57, 76, 87, 127, 182, 195, 205, 229, 242, 273, 288, 301, 344, 409, 423, 448, 471, 521, 552, 624, 633, 690, 710, 733, 745, 748, 801, 810, 831, 838, 853, 860, 901, 917, 945, 965, 968, 987, 1004, 1018, 1049, 1066, 1106, 1150, 1172, 1198, 1204, 1220, 1227, 1268, 1286, 1318, 1318, 1333, 1343, 1366, 1409, 1452, 1462, 1467, 1476, 1477, 1484, 1492, 1531, 1631, 1652, 1742, 3020, 3025, 3028, 3038, 3076, 3098, 3114, 3116, 3128, 3130, 3164, 3174, 3179, 3184, 3193, 3205, 3749
Zero-point energy: 685.5 kJ/mol
Entropy at 298.15 K (vibrations below 60 cm^-1 counted as 60): 516.9 J/(mol K)
Rotational constants (GHz): 0.818, 0.455, 0.359

### CP(C)C/C(O)=C/N, C5H12NOP

Frequencies (harmonic, cm-1): 30, 66, 115, 182, 200, 201, 224, 237, 274, 287, 318, 395, 568, 669, 683, 705, 726, 742, 764, 803, 836, 846, 898, 938, 945, 965, 1098, 1159, 1196, 1200, 1242, 1314, 1329, 1375, 1413, 1453, 1466, 1469, 1476, 1480, 1647, 1740, 3019, 3022, 3034, 3094, 3109, 3109, 3125, 3129, 3172, 3512, 3585, 3660
Zero-point energy: 444.1 kJ/mol
Entropy at 298.15 K (vibrations below 60 cm^-1 counted as 60): 423.3 J/(mol K)
Rotational constants (GHz): 3.418, 0.873, 0.796

### CP(C)C/C(O)=C\N, C5H12NOP

Frequencies (harmonic, cm-1): 44, 65, 125, 187, 191, 195, 220, 235, 286, 309, 333, 371, 446, 506, 559, 685, 728, 738, 750, 808, 831, 842, 864, 904, 945, 966, 1095, 1130, 1205, 1216, 1283, 1308, 1317, 1332, 1400, 1456, 1465, 1470, 1476, 1480, 1658, 1769, 3020, 3023, 3025, 3078, 3112, 3112, 3128, 3130, 3204, 3539, 3635, 3767
Zero-point energy: 442.4 kJ/mol
Entropy at 298.15 K (vibrations below 60 cm^-1 counted as 60): 426.1 J/(mol K)
Rotational constants (GHz): 2.487, 1.071, 0.894